Calculated positions (Å), relaxed positions (Å), forces (kJ/mol/Å, ±0.9) and work on the way back, half of force times distance (kJ/mol), distorted molecules. Atoms in the order of the SMILES, hydrogens last

# N#C[C@@H](Br)CCCl

12
positions, relaxed positions, forces, work
N 1.878 2.690 0.484 1.878 2.690 0.484 1.2 -1.1 -1.5 0.0
C 1.431 1.696 0.100 1.431 1.696 0.100 -11.9 -5.7 6.8 0.0
C 0.816 0.457 -0.360 0.816 0.457 -0.360 16.4 18.6 -97.2 0.0
Br 2.166 -0.952 -0.328 2.166 -0.952 -0.328 -11.2 3.3 5.2 0.0
C -0.421 0.106 0.394 -0.388 0.090 0.496 159.2 -95.5 442.5 26.0
C -1.119 -1.142 0.011 -1.119 -1.142 0.011 -39.0 -25.4 -68.4 0.0
Cl -1.748 -0.907 -1.644 -1.748 -0.907 -1.644 -22.7 -22.5 -33.9 0.0
H 0.534 0.557 -1.405 0.534 0.557 -1.405 29.6 8.2 -19.9 0.0
H -0.059 -0.074 1.524 -0.059 -0.074 1.524 -70.9 33.4 -204.2 0.0
H -1.066 0.945 0.493 -1.066 0.945 0.493 -62.6 70.0 -36.7 0.0
H -0.469 -2.010 -0.019 -0.469 -2.010 -0.019 6.0 6.8 4.0 0.0
H -1.975 -1.350 0.646 -1.975 -1.350 0.646 6.1 9.9 3.6 0.0

Sum of the work: 26.0 kJ/mol. Energy above the relaxed shape: 28.1 kJ/mol

# CC(C)(C)C(=O)CBr

19
positions, relaxed positions, forces, work
C 1.080 -1.182 -1.054 1.064 -1.195 -1.047 30.3 -102.6 39.3 0.6
C 0.104 -0.399 -0.218 0.087 -0.375 -0.215 -81.7 101.2 62.8 2.0
C 0.047 -0.902 1.235 0.054 -0.897 1.222 105.8 -85.7 -94.1 0.8
C -1.304 -0.483 -0.840 -1.318 -0.470 -0.827 -52.3 99.6 66.0 1.4
C 0.471 1.106 -0.247 0.497 1.093 -0.260 -72.1 -135.3 65.3 -0.5
O 1.285 1.517 -1.004 1.321 1.516 -1.036 152.6 77.3 -150.4 5.1
C -0.218 2.091 0.644 -0.206 2.071 0.669 -82.0 -58.7 120.2 1.6
Br 0.940 2.360 2.219 0.916 2.360 2.230 -28.0 -1.5 -28.5 0.2
H 0.763 -2.249 -1.037 0.760 -2.242 -1.034 19.1 60.7 -14.7 0.2
H 2.102 -1.149 -0.641 2.073 -1.121 -0.645 -38.5 13.4 -20.3 0.8
H 1.091 -0.824 -2.074 1.090 -0.850 -2.078 9.0 1.3 -15.9 0.0
H -0.247 -1.964 1.217 -0.256 -1.942 1.212 8.8 34.4 14.0 0.3
H -0.622 -0.359 1.849 -0.650 -0.347 1.846 -81.2 53.2 50.1 1.4
H 1.039 -0.810 1.683 1.037 -0.836 1.689 -8.9 -17.8 3.1 0.2
H -2.062 0.087 -0.221 -2.056 0.087 -0.251 78.6 -51.7 -68.8 1.3
H -1.307 -0.082 -1.858 -1.324 -0.097 -1.851 -5.7 -11.3 15.0 0.2
H -1.634 -1.507 -0.849 -1.630 -1.515 -0.844 -10.9 -48.2 -11.8 0.1
H -0.295 3.048 0.162 -0.297 3.034 0.179 -7.1 24.3 -10.9 -0.3
H -1.187 1.713 1.032 -1.162 1.721 1.040 64.3 47.3 -20.6 0.9

Sum of the work: 16.3 kJ/mol. Energy above the relaxed shape: 16.4 kJ/mol